Geometry (calculated, isolated molecules, Å, at the energy minimum)

37
C14H20O3
C -1.0688 -0.5147 -0.4544
H 0.1444 1.8564 0.2665
H 1.3254 1.9874 -3.8130
H -2.1961 0.0437 -2.8556
H -3.9209 -0.9275 1.0836
H -0.2565 -2.4313 -0.9009
O -0.1282 -0.0706 -3.9882
C -2.4081 0.7104 -2.0224
H 1.9788 0.6712 4.9294
C 1.2863 1.2588 1.9871
H 2.5616 1.0546 -2.9244
C 1.5064 1.3281 -2.9698
O -2.2443 -1.1502 -0.0099
H 1.3322 -1.8504 3.2965
O -1.3512 0.7254 -1.0686
H -3.3519 0.4280 -1.5583
H 3.1932 1.3319 3.8407
C -0.1310 -0.2173 0.7048
H 1.7025 2.2464 2.1410
H 1.2643 1.8341 -2.0344
C -0.4351 -1.5009 -1.4375
H 1.3796 -1.8055 -2.5401
C 0.6625 0.0899 -3.0827
H 3.1816 -0.3934 4.2133
C 1.6331 0.2292 2.8569
H -1.1477 -1.7183 -2.2321
H -2.4753 1.7278 -2.3965
H -2.4329 -0.4880 1.9534
C 0.2116 -1.2544 1.5730
C 1.0795 -1.0330 2.6330
H -0.2168 -2.2370 1.4238
C 2.5503 0.4727 4.0218
H 1.5362 -0.6256 -1.2465
C 0.8696 -0.9842 -2.0311
C 0.4121 1.0433 0.9241
H -3.0927 0.6046 0.7212
C -2.9537 -0.4416 0.9961

Structure: COC(CCC(C)=O)(OC)c1ccc(C)cc1

48
C16H25N3O4
C -0.1128 2.0771 -1.7560
H -1.2800 3.5424 -0.9529
H -0.9025 1.3305 -1.6181
C 1.1981 1.1093 2.5384
H -0.9600 1.6239 1.1351
H 2.3796 -4.5064 -3.5243
C 0.2871 0.0530 1.9003
C -4.0529 -0.6578 0.0961
C 0.2040 -1.1423 2.8496
H -1.4678 1.0119 2.6972
O -3.2654 2.6861 -0.2238
H 2.2005 0.7042 2.6762
H 1.2636 1.9936 1.9065
C 1.0900 0.4569 -0.4979
N -2.0640 -1.3699 0.7795
H 1.2559 -2.5770 0.7447
H 3.0141 -3.7278 -0.6316
N -0.5660 3.4481 -1.6630
C 2.3925 -3.7163 -1.5304
H -5.0036 1.8565 0.5604
O -3.2701 -1.7398 0.1716
C 3.0054 -4.5368 -2.6352
H 1.2028 -1.5295 3.0543
C -3.4345 0.4241 0.6238
H 2.7640 2.4184 -0.0555
C 0.8611 -0.3558 0.5629
H -3.3541 2.2884 -1.0933
H -0.2312 -0.8247 3.7987
H 3.1055 -5.5726 -2.3150
H -5.0217 -0.8049 -0.3501
C -1.0919 0.7069 1.7141
C -3.9218 1.8277 0.7079
H 2.6363 2.2635 -1.8197
H 0.3202 1.9275 -2.7528
H -0.4066 -1.9429 2.4408
H -0.9449 3.7655 -2.5429
H 1.3974 -4.0805 -1.2639
H 1.8560 3.6274 -0.9873
H 0.8105 1.4047 3.5159
O 2.2840 -2.3741 -2.0006
H -3.7073 2.2520 1.6867
C -2.1643 -0.0936 1.0434
C 1.7609 -1.5353 -1.1016
C 2.1094 2.5740 -0.9104
O 1.6528 -0.2745 -1.5460
N 0.8753 1.8149 -0.7099
H 3.9912 -4.1543 -2.8906
C 1.3049 -1.6719 0.1690

Structure: CCOc1cc(C(C)(C)Cc2nocc2CO)c(N(C)CN)o1

23
C7H14O2
H -0.7642 -1.1338 -2.8072
H 2.8610 2.2804 1.6459
H -0.3456 0.8864 1.3138
H -3.4049 -0.8429 -0.2614
H -2.4055 -1.7448 -2.2132
C -2.5668 -0.2056 0.0120
H 1.0430 -1.6991 -0.9072
C -0.3145 0.6593 -0.8428
H -2.9323 0.8167 0.1276
C -1.5533 -1.0950 -2.0679
H -2.1935 -0.5303 0.9838
H 1.3575 1.8813 2.5082
H 2.4168 -0.7934 -0.2241
H 2.5063 0.5947 2.0926
H 1.8866 -2.3150 0.5247
H 0.4378 0.4843 -1.6113
O 0.6735 -0.7523 0.9074
C 2.0762 1.5389 1.7586
C 0.3399 0.5578 0.5263
O 1.4552 1.4039 0.4935
C 1.5539 -1.4165 0.0138
C -1.4818 -0.2702 -1.0215
H -0.6453 1.6952 -0.9514

Structure: C=C(C)CC(OC)OC

30
C10H17N2P
C 0.1970 0.8753 -0.2473
C -0.2135 0.8540 -3.0373
H -0.0547 -1.9476 -1.0579
H -1.6958 2.8328 -1.4611
N 1.6272 0.5009 1.6203
C -1.2780 -1.4065 1.3718
H -1.5779 -2.4253 1.6208
H 1.5750 -2.2415 -0.4244
C 0.6845 0.0431 0.7841
H 0.2362 -3.2952 0.0373
H -2.6914 1.8616 -0.3604
N 1.6996 2.6076 0.5186
H 0.5995 0.1467 -3.1966
H -0.9147 0.7556 -3.8658
H -2.9809 1.7935 -2.0988
H -1.8870 -1.0738 0.5341
C 0.5114 -2.2632 -0.1842
C 0.7626 2.1484 -0.3109
C 0.2201 -1.3894 1.0426
H 2.0418 -2.0156 2.0582
H 0.6113 -3.0071 2.3881
C 2.0788 1.7381 1.4499
H -1.4864 -0.7729 2.2348
P -1.0977 0.4209 -1.4853
C 0.9684 -1.9883 2.2331
H 0.4446 2.8465 -1.0758
C -2.2071 1.8789 -1.3359
H 0.1917 1.8657 -3.0385
H 0.7971 -1.4150 3.1414
H 2.8382 2.0721 2.1452

Structure: CP(C)c1cncnc1C(C)(C)C

28
C12H12N2O2
H -0.2413 -0.6049 -4.9658
N -0.7439 -1.4984 1.7284
H 0.0492 -0.8965 3.5143
H -1.8839 -2.4672 -0.2949
C -1.5971 -1.4532 -0.5754
C -0.5971 -1.4945 -1.7078
C 0.7327 4.0075 3.1103
C -1.0517 -0.7819 0.6432
C 1.2644 -1.5884 -3.7959
H 0.6567 4.8774 2.4693
N -0.2526 -0.6126 2.5990
H 0.1328 4.1349 4.0073
H -0.8720 1.3952 0.1426
C -0.7471 0.5804 0.8323
C -0.2351 0.6472 2.1109
C 0.0155 -1.0165 -3.9998
C 1.5851 -2.1134 -2.5465
H 0.9142 -2.4655 -0.5373
H -2.4979 -0.9379 -0.9100
H 1.9842 -1.6248 -4.6012
H -1.8820 -0.5259 -3.1228
C 0.6620 -2.0645 -1.5107
C 0.2751 1.7331 2.9512
O 0.2317 2.9140 2.3303
C -0.9089 -0.9712 -2.9591
H 1.7654 3.8240 3.3933
O 0.6862 1.5638 4.0752
H 2.5554 -2.5601 -2.3803

Structure: COC(=O)c1cc(Cc2ccccc2)n[nH]1

34
C14H16N2O2
C 1.7221 2.7563 -0.8116
C -1.1044 -0.6122 -0.0789
H -0.6225 -1.1241 -0.9164
H 0.8587 -0.9549 0.8296
O -1.9799 1.5808 0.4628
H 2.5796 4.5427 0.0555
C -2.5076 -1.2532 0.1229
C 1.9435 1.7356 -1.7239
H 3.2958 0.8670 -3.1843
H -0.9833 -3.5495 3.3100
N 3.8348 3.6746 -1.3421
H -3.0590 -1.1489 -0.8136
H -1.6277 -1.4475 2.5410
C -2.4922 -2.7527 0.5798
H -0.3778 -3.0655 0.3278
O 0.8506 0.9169 -1.7144
C -1.2898 0.8419 -0.5193
C 0.0249 1.4950 -0.7895
H -3.0418 -0.6559 0.8609
N 0.4661 2.5651 -0.2269
C 4.0138 2.6709 -2.2171
C -0.4268 -3.2054 2.4496
H -1.4555 2.3655 0.6602
C -1.1057 -2.9619 1.1267
H -0.1109 0.2424 1.6934
H 0.5784 -3.5965 2.3791
H -1.8647 0.8551 -1.4528
C 2.7027 3.7253 -0.6417
C -0.7518 -1.8024 2.0077
H 4.9521 2.6870 -2.7547
H -3.2608 -2.9091 1.3373
C -0.1513 -0.7114 1.1651
C 3.1015 1.6495 -2.4678
H -2.7110 -3.4205 -0.2543

Structure: O[C@@H](c1nc2cnccc2o1)[C@@H]1CC[C@@H]2C[C@H]2C1